# Vibrations, computed (isolated molecules, harmonic)

## C[C@@H]([C@H](N)c1ncon1)N(C)C, C7H14N4O

Frequencies (harmonic, cm-1): 49, 70, 73, 104, 182, 205, 215, 247, 255, 276, 296, 309, 326, 361, 426, 478, 526, 550, 622, 757, 774, 810, 882, 891, 912, 936, 974, 983, 1004, 1052, 1075, 1101, 1117, 1123, 1153, 1158, 1191, 1200, 1275, 1298, 1306, 1320, 1370, 1380, 1399, 1403, 1417, 1446, 1475, 1490, 1496, 1501, 1507, 1521, 1526, 1530, 1609, 1666, 2953, 2964, 3032, 3045, 3071, 3078, 3083, 3116, 3119, 3126, 3143, 3274, 3493, 3581
Zero-point energy: 584.2 kJ/mol
Entropy at 298.15 K (vibrations below 60 cm^-1 counted as 60): 460.8 J/(mol K)
Rotational constants (GHz): 1.395, 0.725, 0.597

## CS[C@@H]1C[C@@H]([C@@H](O)[C@H]2CCCNC[C@@H]2S(N)(=O)=O)[C@@H](F)C1, C13H25FN2O3S2

Frequencies (harmonic, cm-1): 19, 34, 46, 64, 74, 81, 93, 118, 122, 151, 176, 180, 184, 198, 220, 234, 263, 272, 289, 298, 309, 320, 355, 368, 380, 405, 414, 432, 438, 454, 496, 519, 530, 549, 580, 644, 653, 699, 742, 766, 779, 796, 817, 843, 860, 866, 874, 891, 910, 926, 948, 954, 963, 977, 984, 994, 998, 1028, 1050, 1068, 1074, 1077, 1102, 1111, 1114, 1140, 1156, 1164, 1178, 1186, 1199, 1209, 1213, 1234, 1263, 1272, 1277, 1290, 1295, 1300, 1313, 1322, 1329, 1335, 1343, 1346, 1359, 1366, 1375, 1381, 1386, 1395, 1403, 1408, 1418, 1435, 1437, 1476, 1479, 1488, 1492, 1493, 1500, 1503, 1505, 1516, 1566, 2942, 2998, 3016, 3031, 3040, 3043, 3044, 3049, 3052, 3054, 3064, 3075, 3078, 3088, 3103, 3105, 3109, 3110, 3125, 3127, 3145, 3510, 3528, 3627, 3830
Zero-point energy: 1033.7 kJ/mol
Entropy at 298.15 K (vibrations below 60 cm^-1 counted as 60): 644.7 J/(mol K)
Rotational constants (GHz): 0.425, 0.154, 0.138

## CS[C@@H]1C[C@@H]([C@@H](O)[C@H]2CCCNC[C@H]2S(N)(=O)=O)[C@@H](F)C1, C13H25FN2O3S2

Frequencies (harmonic, cm-1): 32, 46, 62, 83, 94, 106, 119, 128, 142, 160, 172, 184, 194, 217, 223, 238, 250, 271, 295, 316, 334, 344, 359, 382, 415, 422, 439, 454, 460, 474, 516, 533, 574, 604, 653, 680, 693, 712, 740, 747, 763, 788, 810, 830, 851, 857, 884, 905, 909, 923, 947, 965, 969, 979, 984, 989, 1000, 1030, 1040, 1051, 1082, 1097, 1100, 1109, 1120, 1142, 1151, 1162, 1172, 1196, 1206, 1210, 1231, 1235, 1256, 1271, 1287, 1294, 1299, 1306, 1312, 1321, 1332, 1339, 1356, 1359, 1367, 1374, 1378, 1386, 1390, 1391, 1408, 1413, 1419, 1427, 1475, 1477, 1486, 1489, 1493, 1496, 1505, 1509, 1515, 1527, 1608, 2987, 2990, 3018, 3019, 3031, 3038, 3042, 3045, 3056, 3060, 3071, 3073, 3079, 3087, 3092, 3093, 3122, 3133, 3138, 3142, 3147, 3379, 3408, 3555, 3616
Zero-point energy: 1036.2 kJ/mol
Entropy at 298.15 K (vibrations below 60 cm^-1 counted as 60): 625.4 J/(mol K)
Rotational constants (GHz): 0.367, 0.225, 0.163

## CS[C@@H]1C[C@H]([C@@H](O)[C@@H]2CCCNC[C@@H]2S(N)(=O)=O)[C@@H](F)C1, C13H25FN2O3S2

Frequencies (harmonic, cm-1): 6, 47, 54, 68, 80, 83, 100, 132, 148, 155, 169, 187, 190, 221, 225, 242, 251, 271, 283, 293, 309, 321, 338, 372, 376, 411, 412, 438, 489, 508, 518, 536, 547, 568, 575, 626, 639, 715, 734, 742, 765, 783, 816, 842, 847, 862, 882, 903, 940, 946, 957, 961, 975, 976, 988, 998, 1041, 1047, 1055, 1062, 1082, 1095, 1103, 1112, 1124, 1141, 1150, 1162, 1177, 1186, 1188, 1208, 1229, 1236, 1243, 1275, 1285, 1292, 1294, 1314, 1318, 1327, 1335, 1339, 1348, 1358, 1365, 1372, 1382, 1387, 1392, 1403, 1410, 1417, 1422, 1427, 1476, 1483, 1485, 1492, 1494, 1497, 1502, 1507, 1515, 1525, 1589, 2991, 3008, 3018, 3019, 3022, 3037, 3041, 3042, 3051, 3064, 3067, 3072, 3083, 3084, 3085, 3091, 3109, 3119, 3127, 3139, 3146, 3517, 3529, 3546, 3644
Zero-point energy: 1035.6 kJ/mol
Entropy at 298.15 K (vibrations below 60 cm^-1 counted as 60): 637.7 J/(mol K)
Rotational constants (GHz): 0.407, 0.162, 0.136

## CO[C@@H]1S[C@@H]2CS[C@H](C#N)[C@H](C)C[C@]23[C@H]1C[C@]3(Br)NN, C13H20BrN3OS2

Frequencies (harmonic, cm-1): 22, 50, 63, 75, 89, 105, 124, 136, 144, 163, 187, 198, 205, 226, 228, 247, 252, 281, 292, 312, 317, 326, 344, 361, 382, 415, 424, 433, 464, 500, 508, 540, 589, 626, 633, 678, 704, 728, 756, 772, 773, 818, 865, 877, 892, 922, 931, 945, 961, 969, 994, 1012, 1044, 1068, 1080, 1101, 1125, 1135, 1138, 1147, 1168, 1182, 1183, 1197, 1210, 1217, 1228, 1234, 1245, 1262, 1271, 1291, 1300, 1313, 1322, 1326, 1338, 1348, 1374, 1386, 1397, 1406, 1417, 1464, 1475, 1481, 1494, 1498, 1502, 1506, 1508, 1518, 1678, 2282, 3009, 3016, 3033, 3045, 3057, 3061, 3066, 3068, 3078, 3096, 3100, 3104, 3110, 3122, 3124, 3153, 3153, 3423, 3548, 3562
Zero-point energy: 859.2 kJ/mol
Entropy at 298.15 K (vibrations below 60 cm^-1 counted as 60): 622.4 J/(mol K)
Rotational constants (GHz): 0.268, 0.232, 0.177

## C[C@@]1(Oc2ccc3ccc(B(O)O)cc3c2)CN1, C13H14BNO3

Frequencies (harmonic, cm-1): 22, 46, 55, 80, 99, 134, 143, 202, 227, 258, 280, 296, 329, 339, 392, 408, 417, 457, 474, 480, 497, 507, 527, 564, 599, 631, 648, 660, 699, 733, 777, 781, 791, 814, 852, 860, 864, 904, 918, 953, 963, 977, 978, 990, 994, 999, 1033, 1033, 1071, 1116, 1118, 1147, 1157, 1166, 1203, 1231, 1263, 1272, 1296, 1311, 1350, 1372, 1386, 1405, 1419, 1431, 1443, 1461, 1489, 1499, 1502, 1518, 1552, 1620, 1649, 1678, 3054, 3129, 3130, 3133, 3147, 3174, 3181, 3202, 3204, 3207, 3226, 3521, 3857, 3898
Zero-point energy: 669.1 kJ/mol
Entropy at 298.15 K (vibrations below 60 cm^-1 counted as 60): 529.0 J/(mol K)
Rotational constants (GHz): 0.829, 0.208, 0.174